Conformers of CS(=O)(=O)[C@]1(S(=O)(=O)c2ccccc2)CC[C@@H]2CCCC[C@@]2(Br)N1 (calculated, isolated molecules, atoms numbered as in the SMILES, hydrogens last, machine-learned potential, ±0.1 kcal/mol)

{"conformer": "1", "shape": "C1-S2-C5-S6 30°; S2-C5-S6-O7 -74°; C5-S6-C9-C10 96°; hydrogen bond N24-H···O3 2.25 Å", "delta_e_kcal_per_mol": 0.00}
{"conformer": "2", "shape": "C1-S2-C5-S6 27°; S2-C5-S6-O7 53°; C5-S6-C9-C10 -87°; hydrogen bond N24-H···O3 2.06 Å", "delta_e_kcal_per_mol": 1.00}
{"conformer": "3", "shape": "C1-S2-C5-S6 -169°; S2-C5-S6-O7 -149°; C5-S6-C9-C10 93°", "delta_e_kcal_per_mol": 1.19}
{"conformer": "4", "shape": "C1-S2-C5-S6 165°; S2-C5-S6-O7 167°; C5-S6-C9-C10 -93°; hydrogen bond N24-H···O4 2.26 Å", "delta_e_kcal_per_mol": 1.59}